**Tautomeric equilibria, computed (isolated molecules, 298.15 K, ±1.9 kJ/mol)**

tautomer A: tautomer B; ΔH (A to B) (kJ/mol); ΔG (A to B) (kJ/mol); B at equilibrium (%)
CC(=O)CC(=O)OCCO: CC(O)=CC(=O)OCCO; -3.0; -1.2; 62
CC(=O)CC(=O)OCCO: C=C(O)CC(=O)OCCO; 51.3; 52.7; <1
CC(=O)CC(=O)OCCO: C=C(O)C=C(O)OCCO; 129.4; 130.9; <1
COC(=O)C1C=C1C(C)=O: COC(O)=C1C=C1C(C)=O; 160.0; 156.0; <1
COC(=O)C1C=C1C(C)=O: C=C(O)C1C=C1C(=O)OC; 65.7; 69.7; <1
COC(=O)C1C=C1C(C)=O: C=C(O)C1=CC1C(=O)OC; 35.0; 40.9; <1
COC(=O)C1C=C1C(C)=O: COC(=O)C1=CC1=C(C)O; 94.5; 95.0; <1
CC(=O)OC1CC(N(C)C)CCC1=O: C=C(O)OC1CC(N(C)C)CC=C1O; 151.3; 154.5; <1
CC(=O)OC1CC(N(C)C)CCC1=O: C=C(O)OC1=C(O)CCC(N(C)C)C1; 136.8; 144.1; <1
CC(=O)OC1CC(N(C)C)CCC1=O: C=C(O)OC1CC(N(C)C)CCC1=O; 114.7; 119.4; <1
CC(=O)OC1CC(N(C)C)CCC1=O: CC(=O)OC1=C(O)CCC(N(C)C)C1; 38.2; 36.8; <1
CC(C)(C)CNC(=O)CP(=O)(O)O: CC(C)(C)CNC(O)=CP(=O)(O)O; 61.7; 60.2; <1
CC(C)(C)CNC(=O)CP(=O)(O)O: CC(C)(C)CN=C(O)CP(=O)(O)O; 62.2; 61.3; <1